Reaction thermochemistry (computed, gas phase, 298.15 K, from a machine-learned potential, ±0.7 kcal/mol)

reaction: type, ΔH (kcal/mol), ΔG (kcal/mol), log10 K
- COc1cocc1OC + O[N+](=O)[O-] -> COc1coc([N+](=O)[O-])c1OC + O: nitration of the aromatic ring with nitric acid, -23.2, -22.6, 16.6
- COc1cocc1S(C)(=O)=O + ClCl -> COc1cocc1S(=O)(=O)CCl + Cl: chlorination of a saturated carbon, -23.3, -22.6, 16.6